Bond dissociation enthalpies of CC(C)CC(C)OS(=O)(=O)O, computed (gas phase, 298.15 K, from a machine-learned potential, ±2 kJ/mol):

| bond | radicals formed | bond dissociation enthalpy (kJ/mol) |
| --- | --- | --- |
| O-S | CC(C)CC(C)[O] + O=[S](=O)O | 364 |
| C-C | [CH3] (methyl radical) + C[CH]CC(C)OS(=O)(=O)O | 370 |
| C-C | C[CH]C (isopropyl radical) + [CH2]C(C)OS(=O)(=O)O | 375 |
| C-C | [CH2]C(C)C + C[CH]OS(=O)(=O)O | 383 |
| C-C | CC(C)C[CH]OS(=O)(=O)O + [CH3] (methyl radical) | 384 |
| O-S | CC(C)CC(C)O[S](=O)=O + [OH] (hydroxyl radical) | 389 |
| C-O | C[CH]CC(C)C + [O]S(=O)(=O)O | 389 |
| C-H | C[C](C)CC(C)OS(=O)(=O)O + [H] (hydrogen atom) | 406 |
| C-H | C[C](CC(C)C)OS(=O)(=O)O + [H] (hydrogen atom) | 417 |
| C-H | CC(C)[CH]C(C)OS(=O)(=O)O + [H] (hydrogen atom) | 419 |
| C-H | [CH2]C(C)CC(C)OS(=O)(=O)O + [H] (hydrogen atom) | 426 |
| C-H | [CH2]C(CC(C)C)OS(=O)(=O)O + [H] (hydrogen atom) | 432 |
| O-H | CC(C)CC(C)OS([O])(=O)=O + [H] (hydrogen atom) | 454 |